Tautomers, computed (isolated molecules, 298.15 K, ±1.5 to 3 kJ/mol)

tautomer A,tautomer B,ΔH (A to B) (kJ/mol),ΔG (A to B) (kJ/mol)
NNC1CCCC1C(=O)O,NNC1CCCC1=C(O)O,78,75
CC(=O)NCC(C(=O)NCC#N)C(C)C,CC(O)=NCC(C(=O)NCC#N)C(C)C,62,64
CC(=O)NCC(C(=O)NCC#N)C(C)C,CC(=O)NCC(=C(O)NCC#N)C(C)C,101,103
CC(=O)NCC(C(=O)NCC#N)C(C)C,C=C(O)NCC(C(O)=NCC#N)C(C)C,165,169
CC(=O)NCC(C(=O)NCC#N)C(C)C,CC(O)=NCC(C(O)=NCC#N)C(C)C,118,118
C#CCNC(=S)NCC(=O)O,C#CCNC(S)=NC=C(O)O,118,119
C#CCNC(=S)NCC(=O)O,C#CCNC(=S)NC=C(O)O,107,99
C#CCNC(=S)NCC(=O)O,C#CCNC(S)=NCC(=O)O,45,46
C#CCNC(=S)NCC(=O)O,C#CCN=C(S)NC=C(O)O,120,125
O=C(NCCc1ccccc1)c1cccc(O)c1,OC(=NCCc1ccccc1)c1cccc(O)c1,57,59
O=C(NCCc1ccccc1)c1cccc(O)c1,O=C1C=CC=C(C(=O)NCCc2ccccc2)C1,75,73
O=C(NCCc1ccccc1)c1cccc(O)c1,O=C1C=CC=C(C(O)=NCCc2ccccc2)C1,132,129
COC(=O)C(C)CO,COC(O)=C(C)CO,109,107
C=CC1CN(OC(C)=O)CCO1,C=CC1CN(OC(=C)O)CCO1,101,103
NCc1ccccc1S,NCC1=CC=CCC1=S,107,104
COC(=O)C1CC(Cc2ccccc2)CCC1=O,COC(=O)C1CC(Cc2ccccc2)CC=C1O,36,38
COC(=O)C1CC(Cc2ccccc2)CCC1=O,COC(O)=C1CC(Cc2ccccc2)CC=C1O,118,118
COC(=O)C1CC(Cc2ccccc2)CCC1=O,COC(=O)C1=C(O)CCC(Cc2ccccc2)C1,-13,-10